## Calculated tautomeric equilibria (gas phase, 298.15 K, from a machine-learned potential, ±0.5 kcal/mol)

tautomer A: tautomer B; ΔH (A to B) (kcal/mol); ΔG (A to B) (kcal/mol)
- 2-(2-oxopropyl)furan (CC(=O)Cc1ccco1): C=C(O)Cc1ccco1; 11.8; 12.7
- 2-(2-oxopropyl)furan (CC(=O)Cc1ccco1): CC(O)=Cc1ccco1; 3.2; 4.2
- CC(=O)Oc1ccc2ccoc2c1: C=C(O)Oc1ccc2ccoc2c1; 24.2; 24.7
- COC(=O)C1CC(F)CCC1=O: COC(O)=C1CC(F)CC=C1O; 28.3; 28.3
- COC(=O)C1CC(F)CCC1=O: COC(=O)C1CC(F)CC=C1O; 9.0; 9.5
- COC(=O)C1CC(F)CCC1=O: COC(=O)C1=C(O)CCC(F)C1; -2.8; -2.0
- CN(C)CC(=O)Nc1cccc(F)c1: CN(C)CC(O)=Nc1cccc(F)c1; 13.1; 13.1
- CN(C)CC(=O)Nc1cccc(F)c1: CN(C)C=C(O)Nc1cccc(F)c1; 22.9; 22.5
- O=C(CCl)CB(O)O: OB(O)C=C(O)CCl; 5.9; 6.4
- O=C(CCl)CB(O)O: OB(O)CC(O)=CCl; 7.7; 8.3
- CC(=O)Oc1ccnc(C(C)=O)n1: C=C(O)Oc1ccnc(C(=C)O)n1; 23.5; 25.3
- CC(=O)Oc1ccnc(C(C)=O)n1: C=C(O)c1nccc(OC(C)=O)n1; 3.5; 4.4
- CC(=O)Oc1ccnc(C(C)=O)n1: C=C(O)Oc1ccnc(C(C)=O)n1; 18.5; 19.4